# Heats of reaction (computed, isolated molecules, 298.15 K, from a machine-learned potential, ±1 kcal/mol)

| reaction | ΔH (kcal/mol) |
| --- | --- |
| CC12NCCC1C(S(N)(=O)=O)N([Si](C)(C)C)CS2 + chlorine (ClCl) ⇌ CC12NCC(Cl)C1C(S(N)(=O)=O)N([Si](C)(C)C)CS2 + hydrogen chloride (Cl) | -32.7 |
| CC12NCCC1C(S(N)(=O)=O)N([Si](C)(C)C)CS2 + chlorine (ClCl) ⇌ CC12NCCC1C(S(N)(=O)=O)N([Si](C)(C)CCl)CS2 + hydrogen chloride (Cl) | -27.0 |
| CC12NCCC1C(S(N)(=O)=O)N([Si](C)(C)C)CS2 + hydrogen peroxide (OO) ⇌ CC12NCCC1C(S(N)(=O)=O)N([Si](C)(C)C)CS2=O + water (O) | -52.5 |